**Reaction enthalpies from bond strengths (computed, isolated molecules, 298.15 K, bond dissociation enthalpies in kJ/mol, ±2 kJ/mol)**

C1Cc2n[nH]nc21 + chloromethane (CCl) -> methane (C) + ClC1Cc2n[nH]nc21
Broken: H-C in C1Cc2n[nH]nc21 400, C-Cl in chloromethane (CCl) 350
Formed: H-C in methane (C) 438, C-Cl in ClC1Cc2n[nH]nc21 327
ΔH = 750 - 765 = -15 kJ/mol